Calculated forces (eV/Å, ±0.009) and positions (Å), distorted molecules. Atoms in the order of the SMILES, hydrogens last

C[S@](=O)[C@H](N)Cc1ccncc1

Energy above the relaxed shape: 0.58 eV

24
forces, positions
C 0.02 0.03 0.00 -0.91 2.11 -2.59
S 0.01 0.02 0.06 -0.82 0.57 -1.67
O 0.01 -0.01 0.02 -2.20 0.02 -1.67
C 0.72 1.22 -0.51 -0.53 1.34 -0.02
N -2.17 -8.84 5.75 0.84 1.90 0.07
C 0.47 0.18 0.06 -0.91 0.32 1.05
C 0.02 -0.02 0.02 0.00 -0.88 1.07
C 0.00 0.02 0.01 -0.27 -2.01 0.30
C 0.00 -0.03 -0.02 0.62 -3.07 0.33
N 0.01 0.01 0.02 1.74 -3.09 1.05
C 0.00 -0.01 -0.02 2.00 -2.01 1.79
C 0.01 0.04 0.00 1.17 -0.89 1.83
H -0.02 -0.01 0.00 0.04 2.65 -2.53
H 0.00 0.00 0.00 -1.73 2.71 -2.19
H 0.00 -0.01 0.00 -1.10 1.85 -3.63
H -0.13 -0.09 -0.01 -1.23 2.19 0.04
H -0.60 1.79 -0.12 1.49 1.07 0.03
H 1.69 5.68 -5.21 1.05 2.56 -0.49
H -0.01 -0.02 0.04 -0.87 0.83 2.01
H 0.01 0.07 -0.07 -1.94 0.00 0.87
H -0.01 0.00 -0.01 -1.16 -2.06 -0.31
H 0.00 0.00 0.01 0.42 -3.96 -0.26
H 0.00 -0.01 0.00 2.91 -2.03 2.38
H 0.00 -0.01 -0.01 1.43 -0.04 2.46

CC(=O)CCNC(=O)[C@H](N)CC(=O)O

Energy above the relaxed shape: 3.25 eV

28
forces, positions
C 1.25 3.38 4.11 -1.14 0.41 -3.94
C 2.39 -3.42 2.20 0.08 0.30 -3.13
O -1.87 3.25 -0.81 0.71 -0.81 -3.00
C 1.62 -4.29 1.05 0.53 1.50 -2.30
C -6.91 5.73 3.56 1.81 1.08 -1.38
N -1.23 0.61 3.28 1.40 0.20 -0.36
C 1.30 3.27 -3.45 0.71 0.54 0.84
O 0.46 -2.30 0.09 0.39 1.74 1.02
C 1.03 1.84 -0.32 0.41 -0.57 1.80
N -0.59 -1.19 -0.62 0.53 -1.82 1.18
C 3.52 0.59 7.43 -0.89 -0.24 2.41
C -7.16 7.74 -5.78 -1.03 -1.20 3.76
O 7.14 -7.14 3.51 -0.37 -2.00 4.15
O -0.19 1.65 -1.20 -2.28 -0.99 4.26
H -0.73 -0.18 0.34 -1.96 0.68 -3.31
H -1.15 -5.34 -3.51 -1.22 -0.36 -4.50
H 0.14 2.41 -1.88 -0.95 1.23 -4.52
H 0.55 2.65 -1.83 0.88 2.18 -2.96
H -0.40 0.69 0.49 -0.29 1.80 -1.69
H 4.49 -1.99 -3.03 2.60 0.83 -1.87
H 0.06 -2.03 -0.71 2.00 2.13 -0.87
H 0.42 -1.85 -0.46 1.50 -0.76 -0.46
H -0.01 -0.16 0.15 1.20 -0.46 2.55
H 0.98 -0.67 0.81 -0.32 -1.95 0.59
H -0.52 -0.29 -0.78 0.64 -2.49 1.94
H -4.14 -0.65 -2.96 -1.69 -0.41 1.88
H -0.23 -1.20 -1.09 -0.87 0.80 2.89
H -0.20 -1.14 1.40 -2.41 -1.57 4.97